# Conformers (computed, gas phase, atoms numbered as in the SMILES, hydrogens last, ±0.1 kcal/mol)

## C=C[C@@H]1SCC[C@@H]2[C@@H]([N+](=O)[O-])C[C@H](C=O)N[C@@]12C#CN

{"conformer": "1", "shape": "C1-C2-C3-S4 -120°; C7-C8-N9-O10 -119°; C12-C13-C14-O15 14°; C2 on C3 equatorial; C8 on C7 equatorial; N16 on C17 equatorial; C18 on C17 axial; C6 on C7 equatorial; N9 on C8 equatorial; C14 on C13 axial; C18 on C17 axial; C3 on C17 equatorial", "delta_e_kcal_per_mol": 0.00}
{"conformer": "2", "shape": "C1-C2-C3-S4 -120°; C7-C8-N9-O10 -124°; C12-C13-C14-O15 176°; C2 on C3 equatorial; C8 on C7 equatorial; N16 on C17 equatorial; C18 on C17 axial; C6 on C7 equatorial; N9 on C8 equatorial; C14 on C13 axial; C18 on C17 axial; C3 on C17 equatorial", "delta_e_kcal_per_mol": 2.32}
{"conformer": "3", "shape": "C1-C2-C3-S4 97°; C7-C8-N9-O10 59°; C12-C13-C14-O15 20°; C2 on C3 equatorial; C8 on C7 equatorial; N16 on C17 equatorial; C18 on C17 axial; C6 on C7 equatorial; N9 on C8 equatorial; C14 on C13 axial; C18 on C17 axial; C3 on C17 equatorial", "delta_e_kcal_per_mol": 3.84}
{"conformer": "4", "shape": "C1-C2-C3-S4 -122°; C7-C8-N9-O10 -103°; C12-C13-C14-O15 -115°; hydrogen bond N16-H···O15 2.19 Å", "delta_e_kcal_per_mol": 4.87}
{"conformer": "5", "shape": "C1-C2-C3-S4 19°; C7-C8-N9-O10 75°; C12-C13-C14-O15 -113°", "delta_e_kcal_per_mol": 6.01}

## C=C[C@@H](CN(C)C)C(=O)NCBr

{"conformer": "1", "shape": "C1-C2-C3-C4 107°; C2-C3-C4-N5 -163°; C3-C4-N5-C6 -157°; C2-C3-C8-O9 -1°; C3-C8-N10-C11 166°; hydrogen bond N10-H···N5 1.99 Å", "delta_e_kcal_per_mol": 0.00}
{"conformer": "2", "shape": "C1-C2-C3-C4 116°; C2-C3-C4-N5 54°; C3-C4-N5-C6 -96°; C2-C3-C8-O9 109°; C3-C8-N10-C11 -170°; hydrogen bond N10-H···N5 2.01 Å", "delta_e_kcal_per_mol": 1.44}
{"conformer": "3", "shape": "C1-C2-C3-C4 -130°; C2-C3-C4-N5 65°; C3-C4-N5-C6 -86°; C2-C3-C8-O9 95°; C3-C8-N10-C11 -170°; hydrogen bond N10-H···N5 1.94 Å", "delta_e_kcal_per_mol": 1.65}
{"conformer": "4", "shape": "C1-C2-C3-C4 131°; C2-C3-C4-N5 -48°; C3-C4-N5-C6 -66°; C2-C3-C8-O9 -139°; C3-C8-N10-C11 -173°", "delta_e_kcal_per_mol": 3.03}
{"conformer": "5", "shape": "C1-C2-C3-C4 116°; C2-C3-C4-N5 -180°; C3-C4-N5-C6 -157°; C2-C3-C8-O9 -66°; C3-C8-N10-C11 -174°", "delta_e_kcal_per_mol": 3.13}

## COC1=C[C@@H](CO)C1

{"conformer": "1", "shape": "C1-O2-C3-C4 0°; C4-C5-C6-O7 51°; C5-C6-O7-H16 -44°", "delta_e_kcal_per_mol": 0.00}
{"conformer": "2", "shape": "C1-O2-C3-C4 -1°; C4-C5-C6-O7 173°; C5-C6-O7-H16 -60°", "delta_e_kcal_per_mol": 0.72}
{"conformer": "3", "shape": "C1-O2-C3-C4 0°; C4-C5-C6-O7 -70°; C5-C6-O7-H16 62°", "delta_e_kcal_per_mol": 0.77}
{"conformer": "4", "shape": "C1-O2-C3-C4 0°; C4-C5-C6-O7 171°; C5-C6-O7-H16 179°", "delta_e_kcal_per_mol": 0.89}
{"conformer": "5", "shape": "C1-O2-C3-C4 0°; C4-C5-C6-O7 -70°; C5-C6-O7-H16 180°", "delta_e_kcal_per_mol": 1.12}

## CO[C@@H]1CC[C@@H](S)[C@@]([C@H](C)c2nnon2)(S(C)(=O)=O)[C@@H]1F

{"conformer": "1", "shape": "C1-O2-C3-C4 -160°; C5-C6-S7-H31 -152°; C6-C8-C9-C10 -51°; C8-C9-C11-N12 67°; C6-C8-S16-C17 -85°; O2 on C3 equatorial; S7 on C6 equatorial; C9 on C8 equatorial; S16 on C8 axial; F21 on C20 axial", "delta_e_kcal_per_mol": 0.00}
{"conformer": "2", "shape": "C1-O2-C3-C4 -139°; C5-C6-S7-H31 -168°; C6-C8-C9-C10 -166°; C8-C9-C11-N12 98°; C6-C8-S16-C17 -162°; O2 on C3 axial; S7 on C6 axial; C9 on C8 axial; S16 on C8 equatorial; F21 on C20 equatorial", "delta_e_kcal_per_mol": 1.49}
{"conformer": "3", "shape": "C1-O2-C3-C4 -70°; C5-C6-S7-H31 63°; C6-C8-C9-C10 -48°; C8-C9-C11-N12 68°; C6-C8-S16-C17 154°; O2 on C3 equatorial; S7 on C6 equatorial; C9 on C8 equatorial; S16 on C8 axial; F21 on C20 axial", "delta_e_kcal_per_mol": 2.61}
{"conformer": "4", "shape": "C1-O2-C3-C4 -141°; C5-C6-S7-H31 -157°; C6-C8-C9-C10 -168°; C8-C9-C11-N12 107°; C6-C8-S16-C17 90°; O2 on C3 axial; S7 on C6 axial; C9 on C8 axial; S16 on C8 equatorial; F21 on C20 equatorial", "delta_e_kcal_per_mol": 2.82}
{"conformer": "5", "shape": "C1-O2-C3-C4 -142°; C5-C6-S7-H31 23°; C6-C8-C9-C10 -169°; C8-C9-C11-N12 104°; C6-C8-S16-C17 91°; O2 on C3 axial; S7 on C6 axial; C9 on C8 axial; S16 on C8 equatorial; F21 on C20 equatorial", "delta_e_kcal_per_mol": 5.11}

## CO[C@@H]1CC[C@@H](S)[C@]([C@H](C)c2nnon2)(S(C)(=O)=O)[C@@H]1F

{"conformer": "1", "shape": "C1-O2-C3-C4 -161°; C5-C6-S7-H31 164°; C6-C8-C9-C10 167°; C8-C9-C11-N12 -108°; C6-C8-S16-C17 -34°; O2 on C3 equatorial; S7 on C6 equatorial; C9 on C8 axial; S16 on C8 equatorial; F21 on C20 axial", "delta_e_kcal_per_mol": 0.00}
{"conformer": "2", "shape": "C1-O2-C3-C4 -73°; C5-C6-S7-H31 -152°; C6-C8-C9-C10 172°; C8-C9-C11-N12 86°; C6-C8-S16-C17 -139°; O2 on C3 equatorial; S7 on C6 equatorial; C9 on C8 axial; S16 on C8 equatorial; F21 on C20 axial", "delta_e_kcal_per_mol": 1.95}
{"conformer": "3", "shape": "C1-O2-C3-C4 -168°; C5-C6-S7-H31 -141°; C6-C8-C9-C10 -46°; C8-C9-C11-N12 -73°; C6-C8-S16-C17 89°; O2 on C3 equatorial; S7 on C6 equatorial; C9 on C8 axial; S16 on C8 equatorial; F21 on C20 axial", "delta_e_kcal_per_mol": 2.29}
{"conformer": "4", "shape": "C1-O2-C3-C4 -79°; C5-C6-S7-H31 -61°; C6-C8-C9-C10 -52°; C8-C9-C11-N12 101°; C6-C8-S16-C17 -38°; O2 on C3 equatorial; S7 on C6 equatorial; C9 on C8 axial; S16 on C8 equatorial; F21 on C20 axial", "delta_e_kcal_per_mol": 3.16}
{"conformer": "5", "shape": "C1-O2-C3-C4 -76°; C5-C6-S7-H31 -141°; C6-C8-C9-C10 -49°; C8-C9-C11-N12 98°; C6-C8-S16-C17 88°; O2 on C3 equatorial; S7 on C6 equatorial; C9 on C8 axial; S16 on C8 equatorial; F21 on C20 axial", "delta_e_kcal_per_mol": 3.97}

## CO[C@@H]1CC[C@@H](S)[C@]([C@H](C)c2nnon2)(S(C)(=O)=O)[C@H]1F

{"conformer": "1", "shape": "C1-O2-C3-C4 -144°; C5-C6-S7-H31 -166°; C6-C8-C9-C10 -169°; C8-C9-C11-N12 -105°; C6-C8-S16-C17 -153°; O2 on C3 equatorial; S7 on C6 equatorial; C9 on C8 axial; S16 on C8 equatorial; F21 on C20 equatorial", "delta_e_kcal_per_mol": 0.00}
{"conformer": "2", "shape": "C1-O2-C3-C4 -147°; C5-C6-S7-H31 -5°; C6-C8-C9-C10 -88°; C8-C9-C11-N12 84°; C6-C8-S16-C17 -179°; O2 on C3 equatorial; S7 on C6 equatorial; C9 on C8 axial; S16 on C8 equatorial; F21 on C20 equatorial", "delta_e_kcal_per_mol": 0.24}
{"conformer": "3", "shape": "C1-O2-C3-C4 -149°; C5-C6-S7-H31 171°; C6-C8-C9-C10 -174°; C8-C9-C11-N12 -109°; C6-C8-S16-C17 -36°; O2 on C3 equatorial; S7 on C6 equatorial; C9 on C8 axial; S16 on C8 equatorial; F21 on C20 equatorial", "delta_e_kcal_per_mol": 3.36}
{"conformer": "4", "shape": "C1-O2-C3-C4 -59°; C5-C6-S7-H31 65°; C6-C8-C9-C10 -47°; C8-C9-C11-N12 123°; C6-C8-S16-C17 -150°; O2 on C3 axial; S7 on C6 axial; C9 on C8 equatorial; S16 on C8 axial; F21 on C20 axial", "delta_e_kcal_per_mol": 3.41}
{"conformer": "5", "shape": "C1-O2-C3-C4 -59°; C5-C6-S7-H31 -82°; C6-C8-C9-C10 -46°; C8-C9-C11-N12 123°; C6-C8-S16-C17 -149°; O2 on C3 axial; S7 on C6 axial; C9 on C8 equatorial; S16 on C8 axial; F21 on C20 axial", "delta_e_kcal_per_mol": 4.05}